Dissociation curves, computed (gas phase, molecules kept rigid in the shapes that they have in contact, zero with the same shapes far apart, from a machine-learned potential, ±0.004 eV)

C[P@@H]F and uracil, O=c1cc[nH]c(=O)[nH]1, P···O:

distance (Å)  interaction energy (eV)
2.86          -0.172
3.06          -0.292
3.26          -0.320
3.46          -0.303
3.66          -0.270
3.96          -0.213
4.26          -0.165
4.76          -0.107
5.26          -0.072
6.26          -0.036
7.26          -0.020
9.26          -0.009

C#C[C@@H]1CCO1 and thiophene, c1ccsc1, O···S:

distance (Å)  interaction energy (eV)
2.72          -0.104
2.92          -0.172
3.12          -0.188
3.32          -0.179
3.52          -0.159
3.82          -0.125
4.12          -0.095
4.62          -0.059
5.12          -0.037
6.12          -0.015
7.12          -0.007
9.12          -0.003

O/C=C/C[SiH3] and formamide, NC=O, H···O:

distance (Å)  interaction energy (eV)
1.40          -0.104
1.60          -0.350
1.80          -0.401
2.00          -0.375
2.20          -0.324
2.50          -0.245
2.80          -0.182
3.30          -0.114
3.80          -0.075
4.80          -0.037
5.80          -0.021
7.80          -0.009